Bonds broken and formed, calculated (isolated molecules, 298.15 K, bond dissociation enthalpies in kJ/mol, machine-learned potential, ±3 kJ/mol):

CC(=O)NC(N)NC(=O)c1ccccc1 + C -> CC(=O)NC(C)NC(=O)c1ccccc1 + N: ΔH -9.9 kJ/mol
  broken: C-N in CC(=O)NC(N)NC(=O)c1ccccc1 339.8, C-H in C 438.0
  formed: C-C in CC(=O)NC(C)NC(=O)c1ccccc1 339.1, N-H in N 448.6